Bonds broken and formed (calculated, isolated molecules, 298.15 K, bond dissociation enthalpies in kcal/mol, ±0.5 kcal/mol):

CCc1noc(Cl)n1 + OO -> Oc1noc(Cl)n1 + CCO: ΔH -51.3 kcal/mol
  broken: C-C in CCc1noc(Cl)n1 113.2, O-O in OO 50.1
  formed: C-O in Oc1noc(Cl)n1 120.7, C-O in CCO 93.9